Electron affinities of radicals (computed, gas phase, 298.15 K, from a machine-learned potential, ±0.7 kcal/mol)

{"radical": "O=C(O)c1cccc(C(=O)[C]2CCc3ccccc32)c1", "anion": "O=C(O)c1cccc(C(=O)[C-]2CCc3ccccc32)c1", "electron_affinity_kcal_per_mol": 49.3}
{"radical": "O=C(O)c1cc([S])c[nH]1", "anion": "O=C(O)c1cc([S-])c[nH]1", "electron_affinity_kcal_per_mol": 50.4}
{"radical": "[O]N=CSc1ccc(C(O)C(=NO)c2conn2)c(C(=O)O)c1", "anion": "O=C(O)c1cc(SC=N[O-])ccc1C(O)C(=NO)c1conn1", "electron_affinity_kcal_per_mol": 56.8}
{"radical": "O=C(O)c1cc2c(c(NS(=O)(=O)c3cnsn3)c1)[N]CC2", "anion": "O=C(O)c1cc2c(c(NS(=O)(=O)c3cnsn3)c1)[N-]CC2", "electron_affinity_kcal_per_mol": 62.8}
{"radical": "[O]N=C(c1conn1)C(O)c1ccc(SC=NO)cc1C(=O)O", "anion": "O=C(O)c1cc(SC=NO)ccc1C(O)C(=N[O-])c1conn1", "electron_affinity_kcal_per_mol": 64.9}
{"radical": "O=C(O)C1=C[N]C=C1", "anion": "O=C(O)c1cc[n-]c1", "electron_affinity_kcal_per_mol": 67.3}
{"radical": "[O]C(=O)c1cc[nH]c1", "anion": "O=C([O-])c1cc[nH]c1", "electron_affinity_kcal_per_mol": 74.8}
{"radical": "O=C(O)C1=CC(S)=C[N]1", "anion": "O=C(O)c1cc(S)c[n-]1", "electron_affinity_kcal_per_mol": 77.8}
{"radical": "O=C(O)c1cc2c(c([N]S(=O)(=O)c3cnsn3)c1)NCC2", "anion": "O=C(O)c1cc2c(c([N-]S(=O)(=O)c3cnsn3)c1)NCC2", "electron_affinity_kcal_per_mol": 79.8}
{"radical": "[O]C(=O)c1ccc2c(c1)CCC2", "anion": "O=C([O-])c1ccc2c(c1)CCC2", "electron_affinity_kcal_per_mol": 81.0}
{"radical": "[O]C(=O)c1cc2c(c(NS(=O)(=O)c3cnsn3)c1)NCC2", "anion": "O=C([O-])c1cc2c(c(NS(=O)(=O)c3cnsn3)c1)NCC2", "electron_affinity_kcal_per_mol": 84.6}
{"radical": "[O]C(=O)c1cc2c(nn1)CCSC2", "anion": "O=C([O-])c1cc2c(nn1)CCSC2", "electron_affinity_kcal_per_mol": 88.3}
{"radical": "[O]C(=O)c1cc(S)c[nH]1", "anion": "O=C([O-])c1cc(S)c[nH]1", "electron_affinity_kcal_per_mol": 90.3}
{"radical": "[O]C(=O)c1cccc(C(=O)C2CCc3ccccc32)c1", "anion": "O=C([O-])c1cccc(C(=O)C2CCc3ccccc32)c1", "electron_affinity_kcal_per_mol": 90.9}
{"radical": "O=C(O)c1ccccc1CC#COC1=NN=C[N]1", "anion": "O=C(O)c1ccccc1CC#COc1nnc[n-]1", "electron_affinity_kcal_per_mol": 94.6}
{"radical": "[O]C(=O)c1cc(SC=NO)ccc1C(O)C(=NO)c1conn1", "anion": "O=C([O-])c1cc(SC=NO)ccc1C(O)C(=NO)c1conn1", "electron_affinity_kcal_per_mol": 103.8}
{"radical": "[O]C(=O)c1ccccc1CC#COc1nnc[nH]1", "anion": "O=C([O-])c1ccccc1CC#COc1nnc[nH]1", "electron_affinity_kcal_per_mol": 107.7}